## Conformers of CC#CCN(C=O)C[N+](=O)[O-] (calculated, gas phase, atoms numbered as in the SMILES, hydrogens last, ±0.4 kJ/mol)

| conformer | shape | energy above the lowest (kJ/mol) |
| --- | --- | --- |
| 1 | C3-C4-N5-C6 129°; C4-N5-C6-O7 173°; C4-N5-C8-N9 -78°; N5-C8-N9-O10 -1° | 0.0 |
| 2 | C3-C4-N5-C6 150°; C4-N5-C6-O7 -7°; C4-N5-C8-N9 -73°; N5-C8-N9-O10 -12° | 1.2 |
| 3 | C3-C4-N5-C6 -122°; C4-N5-C6-O7 -6°; C4-N5-C8-N9 -84°; N5-C8-N9-O10 151° | 3.1 |
| 4 | C3-C4-N5-C6 -121°; C4-N5-C6-O7 179°; C4-N5-C8-N9 -88°; N5-C8-N9-O10 -18° | 5.2 |
| 5 | C3-C4-N5-C6 -124°; C4-N5-C6-O7 179°; C4-N5-C8-N9 -87°; N5-C8-N9-O10 161° | 5.3 |